**Enthalpies of homolysis, computed (isolated molecules, 298.15 K, from a machine-learned potential, ±0.5 kcal/mol)**

O=CCC=NCCO

| bond | radicals formed | enthalpy of homolysis (kcal/mol) |
| --- | --- | --- |
| C-C | formyl radical ([CH]=O) + [CH2]C=NCCO | 71.3 |
| C-C | [CH2]N=CCC=O + [CH2]O | 76.9 |
| C-N | [N]=CCC=O + [CH2]CO | 77.8 |
| C-C | [CH2]C=O + [CH]=NCCO | 82.8 |
| C-H | O=C[CH]C=NCCO + hydrogen atom ([H]) | 84.8 |
| C-H | O=CCC=N[CH]CO + hydrogen atom ([H]) | 86.5 |
| C-H | O=[C]CC=NCCO + hydrogen atom ([H]) | 89.4 |
| C-H | O=CCC=NC[CH]O + hydrogen atom ([H]) | 95.2 |
| C-O | [CH2]CN=CCC=O + hydroxyl radical ([OH]) | 96.2 |
| C-H | O=CC[C]=NCCO + hydrogen atom ([H]) | 97.7 |
| O-H | [O]CCN=CCC=O + hydrogen atom ([H]) | 106.9 |

NC(=O)c1csc(S)n1

| bond | radicals formed | enthalpy of homolysis (kcal/mol) |
| --- | --- | --- |
| S-H | NC(=O)c1csc([S])n1 + hydrogen atom ([H]) | 79.3 |
| C-S | NC(=O)c1cs[c]n1 + sulfanyl radical ([SH]) | 87.1 |
| C-N | amino radical ([NH2]) + O=[C]c1csc(S)n1 | 103.6 |
| C-C | N[C]=O + Sc1n[c]cs1 | 106.0 |
| N-H | [NH]C(=O)c1csc(S)n1 + hydrogen atom ([H]) | 115.9 |
| C-H | NC(=O)c1[c]sc(S)n1 + hydrogen atom ([H]) | 120.7 |